Calculated geometry (isolated molecules, Å, at the energy minimum)

21
C6H11NO3
H -0.9627 3.0298 1.9637
C -0.0682 2.4110 1.8605
O -0.0394 1.7880 0.5925
H 1.1670 -3.1431 -0.7703
H 1.2474 0.7897 -0.3053
H -0.0561 1.6666 2.6603
H -1.2278 0.2138 1.2007
C 0.2336 -1.3694 -2.3066
H 0.8140 3.0389 1.9346
C 1.1311 -2.5242 0.1279
C -1.0216 0.2513 -0.9432
H 0.9041 -3.1457 0.9874
C -1.1668 0.9469 0.3927
C 0.2120 -0.6495 -0.9990
O 1.4053 0.0662 -0.9317
H -1.9046 -0.3611 -1.1205
H -2.0795 1.5510 0.3989
H 2.0889 -2.0274 0.2676
O 0.0741 -1.5734 0.0424
H -0.9438 0.9850 -1.7444
N 0.1930 -1.9445 -3.3082

Structure: COCC[C@](O)(C#N)OC

18
C4H8BrN3O2
C -0.4067 0.0482 0.5240
H -0.2513 -2.4411 0.5788
N 0.0546 0.6633 -1.8348
H 0.9317 -3.4116 -0.2648
H -1.3941 -0.7347 -1.1492
H -0.7022 0.9699 -2.4269
N 0.3086 -2.6252 -0.2399
C 0.0829 1.8734 2.0201
Br -1.4924 3.0357 2.2513
H 0.9332 2.5222 2.1819
C 0.5349 -1.6232 -1.1090
O 1.3566 -1.6595 -2.0056
O -0.8612 -0.6712 1.4008
H -0.0080 1.1124 2.7844
C -0.3779 -0.3916 -0.9407
H 0.7840 0.2806 -2.4294
H 0.3810 1.7827 -0.0872
N 0.1263 1.2697 0.7464

Structure: NC(=O)[C@H](N)C(=O)NCBr

29
C7H15O6P
H 3.0603 2.3181 3.0616
C 1.1014 1.7783 2.4282
H -2.1245 1.1171 -1.2827
H -2.4684 -1.9563 0.2353
H 0.4943 3.1583 -0.4078
C -0.0305 -2.8932 -3.1486
C -0.6011 1.3380 -0.1165
H -0.5322 3.1299 1.0497
H -0.0179 -3.7042 -2.4238
H 2.2125 1.1705 4.1301
O -1.9574 -0.7757 -1.8534
H -1.4990 -3.2133 1.0456
H -1.0276 -2.7784 -3.5669
O -1.6834 1.8631 -0.8505
O 1.3079 2.1763 1.1569
C 2.4008 1.4542 3.1013
O -0.4440 -2.0313 -0.2314
H -1.3532 -1.5188 1.5572
O 0.3839 -1.6709 -2.5190
H 1.2229 0.2030 -0.4657
C 0.1367 2.5502 0.4190
O 0.0120 1.6987 2.9336
H 0.6862 -3.0891 -3.9375
H 0.5642 1.0151 -1.8990
C 0.3057 0.4675 -0.9914
C -1.5173 -2.1816 0.7103
P -0.5657 -1.0215 -1.4481
H 2.8921 0.6396 2.5728
H -0.9586 0.7564 0.7403

Structure: COP(=O)(C[C@H](O)COC(C)=O)OC